Computed conformers (isolated molecules, atoms numbered as in the SMILES, hydrogens last, ±0.1 kcal/mol):

CN(C)[C@@H]1COC(=O)[C@H]1[S@@](C)=O

conformer: shape | energy above the lowest (kcal/mol)
1: C1-N2-C4-C5 62°; C7-C9-S10-C11 -56° | 0.00
2: C1-N2-C4-C5 52°; C7-C9-S10-C11 -57° | 0.23
3: C1-N2-C4-C5 65°; C7-C9-S10-C11 52° | 1.09
4: C1-N2-C4-C5 -174°; C7-C9-S10-C11 -58° | 1.92
5: C1-N2-C4-C5 -75°; C7-C9-S10-C11 44° | 2.52

CN(C)[C@@H]1COC(=O)[C@H]1[S@](C)=O

1: C1-N2-C4-C5 -171°; C7-C9-S10-C11 -76° | 0.00
2: C1-N2-C4-C5 -76°; C7-C9-S10-C11 -79° | 0.95
3: C1-N2-C4-C5 -61°; C7-C9-S10-C11 -80° | 1.26
4: C1-N2-C4-C5 -171°; C7-C9-S10-C11 -167° | 1.59
5: C1-N2-C4-C5 78°; C7-C9-S10-C11 -77° | 1.64

CC(C)(C)[C@@H](C=O)CCC(=O)O

1: C1-C2-C5-C6 167°; C2-C5-C6-O7 106°; C2-C5-C8-C9 168°; C5-C8-C9-C10 -175°; C8-C9-C10-O11 5° | 0.00
2: C1-C2-C5-C6 48°; C2-C5-C6-O7 101°; C2-C5-C8-C9 168°; C5-C8-C9-C10 -62°; C8-C9-C10-O11 101° | 0.07
3: C1-C2-C5-C6 -71°; C2-C5-C6-O7 -127°; C2-C5-C8-C9 174°; C5-C8-C9-C10 83°; C8-C9-C10-O11 16° | 0.25
4: C1-C2-C5-C6 167°; C2-C5-C6-O7 102°; C2-C5-C8-C9 169°; C5-C8-C9-C10 -174°; C8-C9-C10-O11 125° | 1.08

CO/C(Cc1ccc(OC)cc1)=N/CP(C)C

1: C1-O2-C3-C4 -178°; O2-C3-C4-C5 100°; C3-C4-C5-C6 126°; C7-C8-O9-C10 -180°; C3-N13-C14-P15 130° | 0.00
2: C1-O2-C3-C4 179°; O2-C3-C4-C5 -105°; C3-C4-C5-C6 40°; C7-C8-O9-C10 180°; C3-N13-C14-P15 110° | 0.10
3: C1-O2-C3-C4 179°; O2-C3-C4-C5 -102°; C3-C4-C5-C6 -135°; C7-C8-O9-C10 -180°; C3-N13-C14-P15 88° | 0.20
4: C1-O2-C3-C4 -178°; O2-C3-C4-C5 100°; C3-C4-C5-C6 125°; C7-C8-O9-C10 0°; C3-N13-C14-P15 -174° | 0.79
5: C1-O2-C3-C4 -177°; O2-C3-C4-C5 101°; C3-C4-C5-C6 115°; C7-C8-O9-C10 -179°; C3-N13-C14-P15 -163° | 0.90

CO[C@@H]1C[C@@H](S(N)(=O)=O)CC[C@@](NN)(NC(C)=O)C1

1: C1-O2-C3-C4 -169°; C4-C5-S6-N7 -63°; C5-S6-N7-H27 -114°; C11-C12-N13-N14 171°; C12-N13-N14-H34 152°; hydrogen bond N13-H···O18 2.29 Å | 0.00
2: C1-O2-C3-C4 -79°; C4-C5-S6-N7 -61°; C5-S6-N7-H27 124°; C11-C12-N13-N14 -69°; C12-N13-N14-H34 151°; hydrogen bond N13-H···O18 2.28 Å | 1.48
3: C1-O2-C3-C4 -69°; C4-C5-S6-N7 -177°; C5-S6-N7-H27 -117°; C11-C12-N13-N14 175°; C12-N13-N14-H34 -90°; hydrogen bond N13-H···O18 2.20 Å | 1.63
4: C1-O2-C3-C4 58°; C4-C5-S6-N7 -63°; C5-S6-N7-H27 118°; C11-C12-N13-N14 171°; C12-N13-N14-H34 151°; hydrogen bond N13-H···O18 2.29 Å | 1.94
5: C1-O2-C3-C4 -169°; C4-C5-S6-N7 -175°; C5-S6-N7-H27 117°; C11-C12-N13-N14 171°; C12-N13-N14-H34 -32° | 2.32

CO[C@@H]1C[C@@H](S(N)(=O)=O)CC[C@](NN)(NC(C)=O)C1

1: C1-O2-C3-C4 -65°; C4-C5-S6-N7 62°; C5-S6-N7-H27 -118°; C11-C12-N13-N14 51°; C12-N13-N14-H34 -92°; hydrogen bond N13-H···O18 2.18 Å; hydrogen bond N15-H···O2 2.09 Å | 0.00
2: C1-O2-C3-C4 -68°; C4-C5-S6-N7 -173°; C5-S6-N7-H27 118°; C11-C12-N13-N14 -68°; C12-N13-N14-H34 154°; hydrogen bond N13-H···O18 2.23 Å | 0.31
3: C1-O2-C3-C4 -153°; C4-C5-S6-N7 -55°; C5-S6-N7-H27 -122°; C11-C12-N13-N14 -173°; C12-N13-N14-H34 -155°; hydrogen bond N13-H···O18 2.20 Å | 1.41
4: C1-O2-C3-C4 -165°; C4-C5-S6-N7 66°; C5-S6-N7-H27 -113°; C11-C12-N13-N14 -169°; C12-N13-N14-H34 -153°; hydrogen bond N13-H···O18 2.27 Å | 3.27
5: C1-O2-C3-C4 -167°; C4-C5-S6-N7 -61°; C5-S6-N7-H27 117°; C11-C12-N13-N14 -170°; C12-N13-N14-H34 91°; hydrogen bond N13-H···O18 2.26 Å | 3.38